Computed conformers of FC[C@@H]1N[C@@H]1[SiH3] (gas phase, atoms numbered as in the SMILES, hydrogens last, ±0.1 kcal/mol):

{"conformer": "1", "shape": "F1-C2-C3-N4 148°", "delta_e_kcal_per_mol": 0.00}
{"conformer": "2", "shape": "F1-C2-C3-N4 -90°", "delta_e_kcal_per_mol": 0.34}
{"conformer": "3", "shape": "F1-C2-C3-N4 41°", "delta_e_kcal_per_mol": 0.61}
{"conformer": "4", "shape": "F1-C2-C3-N4 50°", "delta_e_kcal_per_mol": 1.86}